Computed geometry (isolated molecules, Å, at the energy minimum)

**C=C[C@H](S/C=C\c1ccc(N)cc1)C(C)C, C14H19NS**

Rotational constants (GHz): 1.147, 0.184, 0.165

35
C14H19NS
C -1.270 0.697 -2.905
C 3.594 -1.010 1.628
H -2.661 1.807 0.039
H 2.138 -2.774 5.416
C 2.323 -0.969 1.040
H -2.727 3.563 -1.717
C -0.619 1.314 -3.892
H -0.588 0.902 -4.890
H 0.639 -2.562 3.534
C 1.472 -2.113 3.007
C -2.760 1.509 -1.008
H -3.870 0.003 -2.107
C -3.356 2.675 -1.786
C 2.185 -0.343 -0.272
H 0.275 -1.583 1.334
C 2.739 -2.124 3.591
H -1.769 -0.246 -3.093
C 3.804 -1.569 2.878
C 1.268 -1.548 1.757
H -0.757 2.143 -1.441
C -1.334 1.219 -1.508
N 2.952 -2.743 4.824
H 4.434 -0.586 1.092
H -3.262 -0.564 -0.549
H -4.342 2.927 -1.396
C 1.085 0.094 -0.910
H -4.642 0.533 -0.618
H 3.118 -0.192 -0.803
S -0.565 0.035 -0.343
H 1.193 0.525 -1.898
H 3.754 -2.400 5.326
H -3.465 2.421 -2.841
C -3.681 0.294 -1.073
H 4.799 -1.585 3.304
H -0.103 2.250 -3.722

**C=C[C@H](S/C=C\c1ccc(N)cc1)[C@H]1CO1, C13H15NOS**

Rotational constants (GHz): 1.152, 0.190, 0.183

31
C13H15NOS
C 0.256 2.466 -2.169
H 2.078 -0.129 1.493
C -0.926 -1.744 1.141
H -1.665 2.992 -1.443
H -2.513 -3.181 1.179
C -1.442 -3.030 1.216
H -2.061 -5.496 1.693
C -0.598 -4.133 1.346
H -0.898 4.056 0.713
C -0.682 2.750 -1.031
H 1.115 5.370 0.405
C -0.250 2.083 -3.480
H 1.247 2.129 -1.885
H 1.184 1.852 0.657
C 0.867 4.581 -0.290
O 0.240 3.410 -3.243
H 1.534 4.425 -1.126
C 1.066 -0.189 1.109
H -0.519 -6.108 1.803
H -1.321 2.014 -3.629
C 0.573 0.959 0.612
C 0.453 -1.511 1.189
S -1.006 1.213 -0.096
H 1.452 -4.755 1.516
H 2.358 -2.478 1.398
H -1.618 -0.917 1.073
H 0.364 1.480 -4.134
C -0.242 3.860 -0.127
C 1.287 -2.627 1.339
N -1.114 -5.429 1.359
C 0.780 -3.913 1.409

**C=C[C@H](S/C=C/c1ccc(N)cc1)c1ccco1, C15H15NOS**

Rotational constants (GHz): 1.266, 0.126, 0.120

33
C15H15NOS
H -3.066 0.834 1.939
C -2.054 0.500 2.130
H -0.140 0.988 2.863
H 2.777 3.652 -1.894
C -1.742 -0.903 1.716
H -5.761 -2.676 2.554
H -4.086 -4.443 3.794
N 4.836 2.758 -3.307
H 4.661 3.746 -3.391
S -1.781 -1.056 -0.120
C 1.652 1.844 -1.674
C -1.154 1.317 2.676
H 2.507 -1.148 -2.981
C -2.518 -3.027 3.003
H -0.386 0.927 -0.012
C 1.553 0.477 -1.957
C 3.637 0.652 -3.197
O -4.020 -1.680 2.049
H 0.390 -1.355 -1.912
C 0.463 -0.367 -1.468
H -1.575 -3.432 3.322
H -1.411 2.328 2.955
C 2.562 -0.095 -2.736
H -0.741 -1.182 2.042
H 0.875 2.334 -1.103
C 2.722 2.596 -2.128
C -2.694 -1.895 2.276
H 5.302 2.398 -4.123
C 3.732 2.010 -2.896
C -0.427 -0.028 -0.524
C -3.827 -3.554 3.247
H 4.408 0.180 -3.793
C -4.691 -2.701 2.647

**C=C[C@H](S/C=C\c1ccc(N)cc1)c1ccco1, C15H15NOS**

Rotational constants (GHz): 0.786, 0.160, 0.140

33
C15H15NOS
H 5.798 -1.609 1.396
C -0.754 -0.936 -1.026
N 5.464 -2.392 0.860
C 0.139 -1.940 -1.073
H -2.605 1.174 -1.432
H 1.529 -4.142 -0.632
C -4.123 -0.365 0.025
H -2.663 3.883 -1.774
H -1.887 4.710 2.396
C 3.579 -1.004 0.219
C 3.387 -3.392 0.101
C 4.145 -2.264 0.421
C -2.269 1.241 -0.397
H 1.899 0.121 -0.433
O -2.024 2.966 1.295
H 5.661 -3.263 1.324
C -2.268 2.676 -0.014
C 2.099 -3.254 -0.390
S -0.527 0.656 -0.343
C 2.287 -0.874 -0.268
H 4.162 -0.118 0.436
C -2.325 4.896 0.214
H -4.353 -0.410 -1.032
C -2.063 4.320 1.411
H -0.221 -2.857 -1.527
H 3.814 -4.378 0.232
C -2.458 3.819 -0.721
C 1.509 -1.997 -0.573
H -1.740 -1.102 -1.440
H -2.413 5.949 0.019
C -3.140 0.405 0.488
H -4.726 -0.964 0.692
H -2.913 0.444 1.546

**C=C[C@H](S/C=C/c1ccc(OC)cc1)C(=O)OC, C14H16O3S**

Rotational constants (GHz): 0.814, 0.136, 0.128

34
C14H16O3S
C 1.110 -0.460 -3.422
O -1.096 0.485 -3.223
H 2.084 -0.531 2.914
H -0.452 0.519 6.620
H -1.279 0.963 0.726
C -0.825 0.630 1.649
H -2.090 -0.007 7.066
H 1.867 -2.930 -4.296
C -1.577 0.644 2.805
C -1.016 0.233 4.019
C 0.933 0.383 -0.795
C 1.127 -2.941 -3.507
H -0.084 -1.831 -2.193
H 1.806 -0.530 -4.257
C 0.308 -0.188 4.057
O -1.840 0.285 5.097
H -2.606 0.975 2.798
C -0.769 2.112 -5.252
S 2.068 0.420 -2.127
C -1.293 -0.116 6.338
H -0.968 -1.157 6.307
C 1.054 -0.199 2.879
C -0.045 0.431 -3.811
H -0.956 2.809 -4.439
H 2.380 -0.144 0.613
C 0.512 0.199 1.659
H -0.091 0.638 -1.035
H -0.384 2.631 -6.122
H 0.769 -0.507 4.978
H 0.784 -3.903 -3.157
O 0.254 1.181 -4.878
C 0.658 -1.812 -2.980
H -1.688 1.585 -5.490
C 1.344 0.135 0.457

**C=C[C@H](S/C=C\c1ccc(OC)cc1)C(C)=O, C14H16O2S**

Rotational constants (GHz): 0.976, 0.159, 0.158

33
C14H16O2S
C 0.148 0.977 -1.492
H -0.361 0.610 -5.532
C 1.469 0.713 0.645
C -0.321 -2.626 2.754
H -3.039 0.535 3.105
C 0.149 1.569 -5.633
C 0.109 1.185 -2.870
H -0.791 0.873 -0.968
H -2.301 -1.900 2.416
C 1.355 0.940 -0.793
H 0.412 1.733 -6.672
H -1.669 -4.203 2.369
C -2.628 0.159 4.040
C -1.298 -1.511 2.603
C 0.602 0.148 1.502
H 3.423 1.505 -3.453
O -0.354 -0.406 4.491
H 0.078 -4.691 2.720
C 1.293 1.367 -3.575
H 0.695 -2.345 3.000
H -0.848 1.213 -3.369
C 2.512 1.352 -2.893
C -0.655 -3.907 2.608
H -3.347 -0.546 4.462
H 2.408 1.030 1.085
H 0.871 0.074 2.548
C 2.534 1.148 -1.528
O 1.368 1.575 -4.916
H -2.470 0.972 4.741
C -1.333 -0.565 3.796
H -0.513 2.369 -5.295
H 3.484 1.141 -1.009
S -0.983 -0.487 1.114